## Vibrations of C[C@H](O)[C@H](O)[N+](=O)[O-], C3H7NO4 (computed, isolated molecules, harmonic)

Harmonic vibrations (cm^-1): 66, 116, 185, 246, 278, 298, 369, 410, 442, 490, 556, 613, 742, 804, 851, 901, 946, 1064, 1125, 1163, 1174, 1285, 1318, 1334, 1363, 1409, 1426, 1440, 1458, 1496, 1512, 1615, 3045, 3084, 3123, 3146, 3149, 3730, 3770
Zero-point energy: 308 kJ/mol
Entropy at 298.15 K (vibrations below 60 cm^-1 counted as 60): 370.7 J/(mol K)
Rotational constants (GHz): 2.660, 1.950, 1.585